**Bonds broken and formed (computed, gas phase, 298.15 K, bond dissociation enthalpies in kJ/mol, ±3 kJ/mol)**

CCc1cccc(NC(=O)CC(F)(F)F)c1 + S → O=C(S)CC(F)(F)F + CCc1cccc(N)c1: ΔH 49.0 kJ/mol
  broken: C-N in CCc1cccc(NC(=O)CC(F)(F)F)c1 354.6, S-H in S 380.5
  formed: C-S in O=C(S)CC(F)(F)F 306.8, N-H in CCc1cccc(N)c1 379.3

CCc1cccc(NC(=O)CN)c1 + N → CCc1cccc(N)c1 + NCC(N)=O: ΔH 9.8 kJ/mol
  broken: C-N in CCc1cccc(NC(=O)CN)c1 470.1, N-H in N 448.6
  formed: C-N in CCc1cccc(N)c1 434.4, N-H in NCC(N)=O 474.5

CCc1cccc(NC(=O)CS)c1 + ClCl → CCl + O=C(CS)Nc1cccc(CCl)c1: ΔH -82.1 kJ/mol
  broken: C-C in CCc1cccc(NC(=O)CS)c1 325.5, Cl-Cl in ClCl 242.0
  formed: C-Cl in CCl 349.7, C-Cl in O=C(CS)Nc1cccc(CCl)c1 299.9